Conformers (computed, isolated molecules, atoms numbered as in the SMILES, hydrogens last, ±0.4 kJ/mol)

Cc1csc(C(=O)Nc2nccnc2C=O)c1

{"conformer": "1", "shape": "S4-C5-C6-O7 -1°; C5-C6-N8-C9 180°; C6-N8-C9-N10 -6°; N13-C14-C15-O16 -179°; hydrogen bond N8-H···O16 1.88 Å", "energy_above_the_lowest_kj_per_mol": 0.0}
{"conformer": "2", "shape": "S4-C5-C6-O7 178°; C5-C6-N8-C9 178°; C6-N8-C9-N10 -2°; N13-C14-C15-O16 -180°; hydrogen bond N8-H···O16 1.88 Å", "energy_above_the_lowest_kj_per_mol": 4.6}
{"conformer": "3", "shape": "S4-C5-C6-O7 -13°; C5-C6-N8-C9 -176°; C6-N8-C9-N10 135°; N13-C14-C15-O16 154°", "energy_above_the_lowest_kj_per_mol": 11.9}
{"conformer": "4", "shape": "S4-C5-C6-O7 167°; C5-C6-N8-C9 -175°; C6-N8-C9-N10 136°; N13-C14-C15-O16 150°", "energy_above_the_lowest_kj_per_mol": 12.3}
{"conformer": "5", "shape": "S4-C5-C6-O7 22°; C5-C6-N8-C9 44°; C6-N8-C9-N10 2°; N13-C14-C15-O16 176°; hydrogen bond N8-H···O16 1.96 Å", "energy_above_the_lowest_kj_per_mol": 12.5}

Cc1csc(C(=O)O)c1N

{"conformer": "1", "shape": "S4-C5-C6-O7 -178°; C5-C6-O8-H15 -180°; C5-C9-N10-H16 -14°; hydrogen bond N10-H···O7 2.08 Å", "energy_above_the_lowest_kj_per_mol": 0.0}
{"conformer": "2", "shape": "S4-C5-C6-O7 -1°; C5-C6-O8-H15 180°; C5-C9-N10-H16 156°", "energy_above_the_lowest_kj_per_mol": 10.0}
{"conformer": "3", "shape": "S4-C5-C6-O7 178°; C5-C6-O8-H15 -1°; C5-C9-N10-H16 158°; hydrogen bond N10-H···O7 2.03 Å", "energy_above_the_lowest_kj_per_mol": 21.3}

Cc1csc(C(=O)O[C@@H](C)C#N)c1

{"conformer": "1", "shape": "S4-C5-C6-O7 -2°; C5-C6-O8-C9 -180°; C6-O8-C9-C10 84°", "energy_above_the_lowest_kj_per_mol": 0.0}
{"conformer": "2", "shape": "S4-C5-C6-O7 -179°; C5-C6-O8-C9 -179°; C6-O8-C9-C10 87°", "energy_above_the_lowest_kj_per_mol": 0.0}
{"conformer": "3", "shape": "S4-C5-C6-O7 -179°; C5-C6-O8-C9 -180°; C6-O8-C9-C10 163°", "energy_above_the_lowest_kj_per_mol": 0.1}
{"conformer": "4", "shape": "S4-C5-C6-O7 -2°; C5-C6-O8-C9 179°; C6-O8-C9-C10 160°", "energy_above_the_lowest_kj_per_mol": 1.2}
{"conformer": "5", "shape": "S4-C5-C6-O7 178°; C5-C6-O8-C9 179°; C6-O8-C9-C10 -69°", "energy_above_the_lowest_kj_per_mol": 8.3}

Cc1csc([P@@](CC=O)[C@@H](Br)NC(=O)[C@@]2(Cl)CC[C@@]2(C)C=O)n1

{"conformer": "1", "shape": "S4-C5-P6-C7 17°; C5-P6-C7-C8 169°; P6-C7-C8-O9 -8°; C5-P6-C10-Br11 -59°; P6-C10-N12-C13 152°; hydrogen bond N12-H···N23 2.08 Å", "energy_above_the_lowest_kj_per_mol": 0.0}
{"conformer": "2", "shape": "S4-C5-P6-C7 18°; C5-P6-C7-C8 178°; P6-C7-C8-O9 -78°; C5-P6-C10-Br11 -54°; P6-C10-N12-C13 148°; hydrogen bond N12-H···N23 2.13 Å", "energy_above_the_lowest_kj_per_mol": 6.4}
{"conformer": "3", "shape": "S4-C5-P6-C7 137°; C5-P6-C7-C8 166°; P6-C7-C8-O9 64°; C5-P6-C10-Br11 66°; P6-C10-N12-C13 142°", "energy_above_the_lowest_kj_per_mol": 10.5}
{"conformer": "4", "shape": "S4-C5-P6-C7 139°; C5-P6-C7-C8 -70°; P6-C7-C8-O9 -98°; C5-P6-C10-Br11 67°; P6-C10-N12-C13 143°", "energy_above_the_lowest_kj_per_mol": 16.8}
{"conformer": "5", "shape": "S4-C5-P6-C7 138°; C5-P6-C7-C8 -68°; P6-C7-C8-O9 -93°; C5-P6-C10-Br11 68°; P6-C10-N12-C13 132°", "energy_above_the_lowest_kj_per_mol": 17.5}

Cc1csc([P@@](CC=O)[C@@H](Br)NC(=O)[C@]2(Cl)CC[C@@]2(C)C=O)n1

{"conformer": "1", "shape": "S4-C5-P6-C7 18°; C5-P6-C7-C8 -89°; P6-C7-C8-O9 109°; C5-P6-C10-Br11 -62°; P6-C10-N12-C13 137°; hydrogen bond N12-H···N23 2.03 Å", "energy_above_the_lowest_kj_per_mol": 0.0}
{"conformer": "2", "shape": "S4-C5-P6-C7 -172°; C5-P6-C7-C8 35°; P6-C7-C8-O9 64°; C5-P6-C10-Br11 -167°; P6-C10-N12-C13 134°; hydrogen bond N12-H···O9 1.87 Å", "energy_above_the_lowest_kj_per_mol": 1.7}
{"conformer": "3", "shape": "S4-C5-P6-C7 132°; C5-P6-C7-C8 -174°; P6-C7-C8-O9 -16°; C5-P6-C10-Br11 81°; P6-C10-N12-C13 156°; hydrogen bond N12-H···O9 2.14 Å", "energy_above_the_lowest_kj_per_mol": 6.9}
{"conformer": "4", "shape": "S4-C5-P6-C7 -175°; C5-P6-C7-C8 46°; P6-C7-C8-O9 61°; C5-P6-C10-Br11 77°; P6-C10-N12-C13 157°", "energy_above_the_lowest_kj_per_mol": 7.3}
{"conformer": "5", "shape": "S4-C5-P6-C7 141°; C5-P6-C7-C8 -74°; P6-C7-C8-O9 -107°; C5-P6-C10-Br11 64°; P6-C10-N12-C13 139°; hydrogen bond N12-H···O22 2.19 Å", "energy_above_the_lowest_kj_per_mol": 13.5}

Cc1csc([P@@](CC=O)[C@@H](Br)NC(=O)[C@]2(Cl)CC[C@]2(C)C=O)n1

{"conformer": "1", "shape": "S4-C5-P6-C7 -173°; C5-P6-C7-C8 37°; P6-C7-C8-O9 64°; C5-P6-C10-Br11 -167°; P6-C10-N12-C13 132°; hydrogen bond N12-H···O9 1.90 Å", "energy_above_the_lowest_kj_per_mol": 0.0}
{"conformer": "2", "shape": "S4-C5-P6-C7 134°; C5-P6-C7-C8 -86°; P6-C7-C8-O9 110°; C5-P6-C10-Br11 64°; P6-C10-N12-C13 136°", "energy_above_the_lowest_kj_per_mol": 13.0}
{"conformer": "3", "shape": "S4-C5-P6-C7 144°; C5-P6-C7-C8 -71°; P6-C7-C8-O9 4°; C5-P6-C10-Br11 -163°; P6-C10-N12-C13 157°; hydrogen bond N12-H···N23 2.08 Å", "energy_above_the_lowest_kj_per_mol": 17.5}
{"conformer": "4", "shape": "S4-C5-P6-C7 70°; C5-P6-C7-C8 46°; P6-C7-C8-O9 10°; C5-P6-C10-Br11 79°; P6-C10-N12-C13 137°", "energy_above_the_lowest_kj_per_mol": 26.1}
{"conformer": "5", "shape": "S4-C5-P6-C7 -41°; C5-P6-C7-C8 -176°; P6-C7-C8-O9 -3°; C5-P6-C10-Br11 62°; P6-C10-N12-C13 105°", "energy_above_the_lowest_kj_per_mol": 27.4}